Conformers of OCc1cccc(CO)n1 (calculated, isolated molecules, atoms numbered as in the SMILES, hydrogens last, from a machine-learned potential, ±0.4 kJ/mol):

{"conformer": "1", "shape": "H11-O1-C2-C3 1°; O1-C2-C3-C4 179°; C6-C7-C8-O9 -180°; C7-C8-O9-H19 -1°; hydrogen bond O1-H···N10 2.03 Å; hydrogen bond O9-H···N10 2.03 Å", "delta_e_kj_per_mol": 0.0}
{"conformer": "2", "shape": "H11-O1-C2-C3 -178°; O1-C2-C3-C4 0°; C6-C7-C8-O9 -179°; C7-C8-O9-H19 -1°; hydrogen bond O9-H···N10 1.98 Å", "delta_e_kj_per_mol": 0.5}
{"conformer": "3", "shape": "H11-O1-C2-C3 -2°; O1-C2-C3-C4 -178°; C6-C7-C8-O9 14°; C7-C8-O9-H19 74°; hydrogen bond O1-H···N10 1.98 Å", "delta_e_kj_per_mol": 0.8}